**Geometry, calculated (gas phase, Å, at the energy minimum)**

21
C8H8ClNO3
C 0.0334 -0.1594 2.0160
O -1.4287 0.6846 -4.1417
Cl 0.3989 -2.0759 3.9048
C 1.0326 0.6645 -0.1494
O 1.0805 0.5939 2.5805
H -0.9190 0.0822 2.4994
C -0.0646 0.1635 0.5474
C 0.9422 0.9128 -1.5131
H -0.5229 -2.2378 1.7479
H 1.2000 0.2862 3.4843
H 1.7754 1.3057 -2.0736
H -2.1174 -0.4589 0.4131
C -0.2550 0.6498 -2.1585
H -2.2794 -0.0251 -2.0329
C -1.3646 0.1546 -1.4913
C 0.2874 -1.6520 2.1717
N -0.3568 0.9114 -3.6000
C -1.2586 -0.0854 -0.1293
H 1.2325 -1.9260 1.7108
H 1.9476 0.8729 0.3831
O 0.6364 1.3383 -4.1693
SMILES: O=[N+]([O-])c1ccc([C@H](O)CCl)cc1

30
C13H12N2O3
H -2.9636 -2.1295 -0.3536
H -0.7342 -2.0957 -1.0702
H -0.3964 -1.6093 1.9078
H -0.0376 -3.1178 1.0671
C -0.6917 1.8778 -1.3691
O -2.2573 4.5799 0.3113
C -0.0505 -2.0327 0.9640
H 4.0839 -2.2508 -1.1857
H 1.8847 -3.2124 -0.5836
O -0.9982 4.5644 -1.4514
C 2.1717 -2.2392 -0.2067
O -2.2802 -2.3296 0.2902
C 3.0204 0.1718 0.6832
N -1.5841 4.0091 -0.5341
C -1.0812 -1.6888 -0.1144
H -2.5513 -0.0312 1.4393
H -0.1843 2.4328 -2.1420
C -1.4699 2.5479 -0.4394
C 1.7667 -0.2815 1.0754
C -2.0323 0.5089 0.6597
H -2.7420 2.4545 1.2756
C -0.5901 0.4963 -1.2702
H 3.3830 1.1325 1.0255
H 1.1478 0.3281 1.7206
C 1.3171 -1.5185 0.6232
H 0.0201 -0.0460 -1.9804
C 3.4077 -1.7013 -0.5435
C -2.1471 1.8889 0.5762
N 3.8418 -0.5129 -0.1163
C -1.2527 -0.1959 -0.2585
SMILES: O=[N+]([O-])c1ccc([C@H](O)Cc2ccncc2)cc1

24
C9H9F2NO3
H -0.6536 0.7761 2.3832
H -1.2570 -1.4442 -2.6203
C 0.0769 -2.2809 -1.1760
N 0.4291 -3.4099 -2.0461
O -0.7663 2.7199 -0.2902
H 1.5715 1.4426 0.1089
C -0.5905 -0.1559 0.4630
H -0.4461 3.0629 1.7321
F 1.7821 3.3792 0.5194
H -2.0053 1.1937 1.3357
C -0.9317 1.0076 1.3559
O 1.2213 -4.2335 -1.6123
C 0.3168 -1.1256 0.8922
C -0.8284 -1.3370 -1.6365
H 1.3526 -2.9578 0.3986
H 0.7601 -1.0426 1.8755
O -0.0908 -3.4572 -3.1511
C 1.2524 2.1688 0.8540
C -1.1584 -0.2743 -0.8078
F 1.7682 1.8210 2.0598
C -0.2507 2.3119 0.9601
C 0.6583 -2.1976 0.0780
H -0.3556 3.5557 -0.5261
H -1.8548 0.4770 -1.1501
SMILES: O=[N+]([O-])c1ccc(C[C@H](O)C(F)F)cc1

31
C12H15NO3
H -0.2453 -4.1213 -1.8401
C -1.1631 3.7730 2.0944
C 1.6529 -0.8328 -1.1268
C -0.6526 0.6020 0.7253
H 3.4402 -2.0184 -1.3859
C -0.4928 0.4332 -0.7887
H -2.3117 2.0952 3.1079
H -2.1019 4.3038 1.9466
C 1.6508 -3.1617 -1.6284
H -1.4884 0.4149 -1.2344
H 0.0404 1.3011 -1.1812
H -0.5481 1.9198 3.0936
C -0.4248 -2.0149 -1.3847
H -0.8754 3.7420 -0.1590
C 0.2553 -0.8225 -1.1279
N 2.3912 -4.3999 -1.8980
H -0.4972 4.3900 2.6926
C 0.2663 -3.1939 -1.6367
H 0.3457 0.6133 1.1840
H -1.5063 -2.0174 -1.3938
H 0.4618 3.0791 0.8012
H -0.9495 -1.2762 1.1602
C -1.4062 2.3172 2.5505
C 2.3620 -1.9978 -1.3781
H -2.3526 1.8852 0.6327
O 1.7422 -5.4122 -2.1164
O 3.6121 -4.3432 -1.8867
H 2.1915 0.0854 -0.9325
O -1.4251 -0.4507 1.2832
C -1.3511 1.8909 1.0683
C -0.6203 3.2168 0.7589
SMILES: O=[N+]([O-])c1ccc(C[C@H](O)C2CCC2)cc1

28
C10H13NO4
H 2.3125 0.7314 0.9519
C 0.9184 -0.7711 0.3166
O -3.5789 1.1593 0.6720
H 3.4645 0.8763 -1.2484
H -1.5512 -0.1967 2.6578
H 0.8572 -2.1174 -2.8144
C 1.1564 -1.5025 -1.9802
N 2.8877 -0.5212 -3.4256
H 0.1062 -1.8702 1.9608
C -1.2254 1.1851 1.0540
C 2.6389 0.2003 -1.0921
H 0.7963 -0.3089 2.3933
C 2.2076 -0.6098 -2.1289
H -0.3138 -2.2553 -0.6171
C -1.1978 -0.2306 1.6183
O -2.0166 -1.1116 0.8680
C 0.5161 -1.5780 -0.7522
C -2.5352 1.8992 1.3097
C 1.9844 0.1097 0.1293
H -0.4265 1.7739 1.5119
C 0.2065 -0.8326 1.6395
H -2.7233 1.9590 2.3856
H -2.4968 2.9139 0.9083
O 2.4944 -1.2504 -4.3246
O 3.8072 0.2780 -3.5314
H -1.0316 1.1451 -0.0193
H -2.8354 -0.6395 0.6783
H -4.4219 1.5643 0.8790
SMILES: O=[N+]([O-])c1ccc(C[C@H](O)CCO)cc1